Geometry, computed (gas phase, Å, at the energy minimum):

22
C9H7NO4S
C 1.8732 -1.9291 0.6526
H 2.3012 -3.8127 1.7699
C -1.4153 1.2186 -1.7499
C -3.7849 1.7857 -2.8494
H 1.9665 -2.1758 -0.3906
C -0.9199 -0.4389 -0.5332
O -4.6249 2.3064 -3.5198
H -3.9227 0.9106 -2.2024
O -0.2782 1.5841 -1.1161
O 1.1047 1.6400 1.4904
H 2.0984 0.8677 -0.1461
N -1.8433 0.0354 -1.4642
H -1.0075 -1.4145 -0.0920
C 1.5454 -0.8369 2.5688
O 1.8519 -2.1245 2.8754
C 1.5430 -0.6559 1.2263
C 2.0466 -2.7720 1.6985
C 0.0331 0.4938 -0.3290
C 1.2567 0.6212 0.5114
S -2.0989 2.4065 -2.8296
H 1.3654 -0.1728 3.3918
H 0.9095 2.4631 1.0369
SMILES: O=CSc1ncc([C@@H](O)c2ccoc2)o1

27
C7H18N2
H -1.8854 -1.8346 -0.9514
H 0.1168 -0.6102 -2.5039
H 0.2055 3.2848 1.3977
H -2.3645 0.3960 -0.1038
H -0.9242 2.4044 -0.5628
C -0.4029 -0.3582 -0.4028
H -1.5066 0.1501 1.3984
N 0.0217 2.2914 1.3628
H 2.0848 -0.3521 -1.5849
C -1.3928 0.5254 0.3802
C -0.9499 -1.7918 -0.3930
H 0.3067 -0.3436 2.1890
H -1.9716 2.5216 0.8390
H 0.8505 1.8342 1.0009
H -1.3600 0.2992 -2.2164
C 1.0462 -0.8011 1.5393
C -0.3476 0.1279 -1.8516
H 2.0295 -0.5599 1.9417
H 0.9301 -1.8929 1.5718
N 0.9549 -0.2565 0.1904
C 2.0079 -0.8479 -0.6217
H 1.8776 -1.9264 -0.7919
H -0.2531 -2.4873 -0.8610
C -1.0870 2.0155 0.4496
H 0.2105 1.0597 -1.9344
H 2.9549 -0.7118 -0.1016
H -1.1521 -2.1360 0.6205
SMILES: CN(C)C(C)(C)CCN

30
C11H15NO2S
H -1.0330 -0.6443 3.4150
O 0.7318 1.7827 -1.0736
S 2.4209 -0.1040 1.0183
H 1.5301 -2.1697 1.6874
C -1.6822 0.7235 0.3748
C -1.2401 0.6142 1.6909
H -0.6003 2.9410 -2.0658
H 2.9673 -1.1084 -1.9096
H 2.1636 -2.2931 0.0395
H -2.8313 -2.4487 -0.0280
H -1.2471 2.8143 0.3153
O 0.8029 -0.2741 -2.0075
C -1.3791 -0.5798 2.3928
H 4.2989 -0.6685 -1.0431
C -0.6113 1.9852 -1.5464
H -0.8634 1.1921 -2.2457
H -2.0698 -2.6116 2.3239
C -2.3870 -1.5918 0.4588
C 1.5865 -1.6727 0.7219
H -2.5462 2.3186 -0.7586
H 0.5810 -1.5230 0.3368
H 3.0871 1.4737 -0.5683
C -1.5670 2.0285 -0.3693
C 1.3013 0.6050 -1.3503
H -0.7813 1.4693 2.1693
C -2.2489 -0.3969 -0.2361
N 3.4977 -0.3241 -1.5530
H -2.5865 -0.3340 -1.2630
C -1.9575 -1.6843 1.7801
C 2.6630 0.4811 -0.7061
SMILES: CS[C@@H](N)C(=O)OCCc1ccccc1

27
C9H14O2SSi
C -2.3901 -2.0827 -1.7826
H -2.3280 -2.8924 -1.0546
O 2.8307 1.8057 1.8415
H -1.4352 0.7577 -3.0841
O 4.0942 -0.0476 1.6639
H -2.9678 0.8545 0.8957
C 1.8364 -1.3131 0.2603
H 2.6580 -2.0077 0.3410
H 3.5887 3.4232 2.7688
C 0.5907 -1.5793 -0.3518
H -4.2357 -0.0209 0.0374
H -3.1689 -0.8766 1.1550
C -3.2100 -0.0883 0.4030
S 0.4442 0.8180 0.4833
C 1.9032 -0.0389 0.7638
H -1.8543 1.8983 -1.8080
Si -2.0263 -0.4326 -0.9960
C -0.2863 -0.5133 -0.3152
C -2.1199 0.9393 -2.2553
H -3.3976 -2.0890 -2.2010
H -3.1289 1.0272 -2.6613
H 4.1674 1.8669 3.4279
H -1.6926 -2.2996 -2.5922
H 4.8012 2.4558 1.8828
C 3.9259 2.4225 2.5259
C 3.0606 0.5391 1.4586
H 0.3403 -2.5265 -0.8068
SMILES: COC(=O)c1ccc([Si](C)(C)C)s1

18
C7H7FN2O
C 0.8510 -1.7242 0.6095
C -0.5517 0.1307 1.1640
F -1.3003 0.7614 2.0866
C 0.0657 -1.0462 1.5398
O -1.7567 3.6324 -1.6699
H -1.7292 2.4198 0.3307
C -0.4385 0.6887 -0.1030
H -1.5996 3.9179 -2.5720
C 0.9877 -1.1902 -0.6793
C -1.1233 1.9344 -0.4275
H 1.5894 -1.7128 -1.4105
H 2.2272 -3.1953 0.3683
C 0.3559 -0.0112 -1.0206
N 1.4367 -2.9407 0.9347
H -0.0765 -1.4220 2.5430
H 0.4660 0.3956 -2.0152
N -1.0133 2.4477 -1.5930
H 1.6095 -3.0862 1.9145
SMILES: Nc1ccc(/C=N/O)c(F)c1

18
C7H7FN2O
C -0.5957 1.3496 0.3548
C 1.0214 -0.8524 0.4412
H 0.2517 3.2230 1.9229
C -0.1310 -2.0205 -1.3705
H -2.4000 -1.6866 -3.2812
O -1.8941 -1.3057 -2.5606
H 1.5417 2.4034 2.6002
C 0.4434 1.3045 1.2892
H 0.5867 -2.8123 -1.2087
N 0.6209 2.3313 2.2037
C 1.2633 0.1762 1.3249
C -0.8139 0.2996 -0.5189
F 1.8402 -1.9179 0.5079
C -0.0061 -0.8503 -0.5064
H -1.6205 0.3616 -1.2272
H -1.2399 2.2178 0.3176
H 2.0788 0.0881 2.0284
N -0.9470 -2.3095 -2.3174
SMILES: Nc1ccc(/C=N\O)c(F)c1